Computed conformers (isolated molecules, atoms numbered as in the SMILES, hydrogens last, ±0.1 kcal/mol)

NCC(=O)C(=O)c1ccncc1:

conformer: shape | energy above the lowest (kcal/mol)
1: H13-N1-C2-C3 -54°; N1-C2-C3-O4 1°; C2-C3-C5-O6 35°; C3-C5-C7-C8 -174° | 0.00
2: H13-N1-C2-C3 158°; N1-C2-C3-O4 -144°; C2-C3-C5-O6 40°; C3-C5-C7-C8 14° | 0.75
3: H13-N1-C2-C3 -35°; N1-C2-C3-O4 12°; C2-C3-C5-O6 29°; C3-C5-C7-C8 -168° | 0.92

c1ccc(OC[C@@H]2N[C@@H]3CCCN[C@@H]3O2)nc1:

1: C3-C4-O5-C6 178°; C4-O5-C6-C7 94°; O5-C6-C7-N8 -62°; N8 on C9 axial; O15 on C14 equatorial; hydrogen bond N8-H···N16 2.24 Å | 0.00
2: C3-C4-O5-C6 179°; C4-O5-C6-C7 179°; O5-C6-C7-N8 -71°; N8 on C9 axial; O15 on C14 equatorial | 1.76
3: C3-C4-O5-C6 179°; C4-O5-C6-C7 -80°; O5-C6-C7-N8 -59°; N8 on C9 axial; O15 on C14 equatorial | 1.97
4: C3-C4-O5-C6 -180°; C4-O5-C6-C7 180°; O5-C6-C7-N8 -70° | 3.52
5: C3-C4-O5-C6 -180°; C4-O5-C6-C7 80°; O5-C6-C7-N8 -169° | 4.12

c1ccc(OC[C@@H]2N[C@@H]3CCCN[C@H]3O2)nc1:

1: C3-C4-O5-C6 -178°; C4-O5-C6-C7 178°; O5-C6-C7-N8 54°; N8 on C9 equatorial; O15 on C14 equatorial | 0.00
2: C3-C4-O5-C6 179°; C4-O5-C6-C7 93°; O5-C6-C7-N8 -67°; N8 on C9 equatorial; O15 on C14 equatorial | 0.05
3: C3-C4-O5-C6 -168°; C4-O5-C6-C7 -98°; O5-C6-C7-N8 74°; N8 on C9 equatorial; O15 on C14 equatorial; hydrogen bond N8-H···N16 2.15 Å | 0.36
4: C3-C4-O5-C6 -167°; C4-O5-C6-C7 -100°; O5-C6-C7-N8 71°; N8 on C9 equatorial; O15 on C14 equatorial; hydrogen bond N8-H···N16 2.19 Å | 0.36
5: C3-C4-O5-C6 179°; C4-O5-C6-C7 -176°; O5-C6-C7-N8 -171°; N8 on C9 equatorial; O15 on C14 equatorial | 1.31

c1ccc(OC[C@@H]2N[C@H]3CCCN[C@@H]3O2)nc1:

1: C3-C4-O5-C6 -179°; C4-O5-C6-C7 179°; O5-C6-C7-N8 -75°; N8 on C9 equatorial; O15 on C14 equatorial | 0.00
2: C3-C4-O5-C6 -172°; C4-O5-C6-C7 96°; O5-C6-C7-N8 -63°; N8 on C9 equatorial; O15 on C14 equatorial | 0.14
3: C3-C4-O5-C6 -180°; C4-O5-C6-C7 79°; O5-C6-C7-N8 172°; N8 on C9 equatorial; O15 on C14 equatorial | 0.43
4: C3-C4-O5-C6 179°; C4-O5-C6-C7 -179°; O5-C6-C7-N8 -178°; N8 on C9 equatorial; O15 on C14 equatorial | 0.58
5: C3-C4-O5-C6 -180°; C4-O5-C6-C7 -178°; O5-C6-C7-N8 55°; N8 on C9 equatorial; O15 on C14 equatorial | 0.82